## Calculated bonds broken and formed (gas phase, 298.15 K, bond dissociation enthalpies in kJ/mol, ±1.9 kJ/mol)

C=CCC(C)C + chloromethane (CCl) -> CCC(C)C + vinyl chloride (C=CCl); broken C-C in C=CCC(C)C 421, C-Cl in chloromethane (CCl) 350; formed C-C in CCC(C)C 373, C-Cl in vinyl chloride (C=CCl) 396; ΔH 771 - 769 = 2 kJ/mol